**Computed deprotonation enthalpies (isolated molecules, 298.15 K, from a machine-learned potential, ±2 kJ/mol)**

O=C(O)CC1CCC(C(F)F)CC1:

ion formed                  atom  deprotonation enthalpy (kJ/mol)
O=C([O-])CC1CCC(C(F)F)CC1   O     1424.6
O=C(O)[CH-]C1CCC(C(F)F)CC1  C     1520.5

O=C(O)CC1CCC(CCO)CC1:

ion formed                atom  deprotonation enthalpy (kJ/mol)
O=C([O-])CC1CCC(CCO)CC1   O     1422.6
O=C(O)[CH-]C1CCC(CCO)CC1  C     1515.6
O=C(O)CC1CCC(CC[O-])CC1   O     1560.8

O=C(O)CC1CCC(CO)CC1:

ion formed               atom  deprotonation enthalpy (kJ/mol)
O=C([O-])CC1CCC(CO)CC1   O     1433.5
O=C(O)[CH-]C1CCC(CO)CC1  C     1531.5
O=C(O)CC1CCC(C[O-])CC1   O     1557.1

O=CC1CCC(C2CC2)CC1:

ion formed             atom  deprotonation enthalpy (kJ/mol)
O=C[C-]1CCC(C2CC2)CC1  C     1517.5

O=CC1CCC(C=O)CC1:

ion formed           atom  deprotonation enthalpy (kJ/mol)
O=C[C-]1CCC(C=O)CC1  C     1495.3

O=CC1CCC(CCl)CC1:

ion formed           atom  deprotonation enthalpy (kJ/mol)
O=C[C-]1CCC(CCl)CC1  C     1502.7

O=CC1CCCCC1:

ion formed      atom  deprotonation enthalpy (kJ/mol)
O=C[C-]1CCCCC1  C     1521.7

O=[N+]([O-])C1CCC(Br)CC1:

ion formed                   atom  deprotonation enthalpy (kJ/mol)
O=[N+]([O-])[C-]1CCC(Br)CC1  C     1467.0